# Deprotonation enthalpies (computed, gas phase, 298.15 K, from a machine-learned potential, ±2 kJ/mol)

## C=CC1=CCCC1C(=O)OC

ion formed: atom | deprotonation enthalpy (kJ/mol)
- C=CC1=CCC[C-]1C(=O)OC: C | 1518

## C#CC1CCC(C(F)F)CC1CN

- [C-]#CC1CCC(C(F)F)CC1CN: C | 1557
- C#CC1CCC(C(F)F)CC1C[NH-]: N | 1627

## ON=COc1nnn[nH]1

- ON=COc1nnn[n-]1: N | 1343

## C[Si](C)(C)C(Cl)Cc1ccc(N)cc1

- C[Si](C)(C)C(Cl)Cc1ccc([NH-])cc1: N | 1506